Heats of reaction (calculated, isolated molecules, 298.15 K, ±0.03 eV):

| reaction | type | ΔH (eV) | ΔG (eV) |
| --- | --- | --- | --- |
| C=CCC(CC=C)=NO + O (water) ⇌ C=CCC(CC(C)O)=NO | addition of water to the C=C bond | -0.627 | -0.112 |
| C=CCC(CC=C)=NO + BrBr (bromine) ⇌ C=CCC(CC(Br)CBr)=NO | addition of bromine to the C=C bond | -1.252 | -0.731 |
| C=CCC(CC=C)=NO + O (water) ⇌ C=CCC(CCCO)=NO | addition of water to the C=C bond | -0.395 | 0.140 |
| C=CCC(CC=C)=NO + C=CC=C (1,3-butadiene) ⇌ C=CCC(CC1CC=CCC1)=NO | Diels-Alder reaction with 1,3-butadiene | -1.730 | -1.068 |
| C=CCC(CC=C)=NO + C (methane) ⇌ C=CC (propene) + C=CCC(C)=NO | exchange of groups with methane | 0.082 | -0.023 |
| C=CCC(CC=C)=NO + C (methane) ⇌ C=CCC (1-butene) + C=CCC=NO | exchange of groups with methane | 0.336 | 0.233 |
| C=CCC(CC=C)=NO + Cl (hydrogen chloride) ⇌ C=CCC(CC(C)Cl)=NO | addition of hydrogen chloride to the C=C bond | -0.790 | -0.301 |
| C=CCC(CC=C)=NO + Br (hydrogen bromide) ⇌ C=CCC(CCCBr)=NO | addition of hydrogen bromide to the C=C bond | -0.723 | -0.230 |